Computed electron affinities of radicals (isolated molecules, 298.15 K, ±0.7 kcal/mol)

| radical | anion | electron affinity (kcal/mol) |
| --- | --- | --- |
| [NH]C(=O)c1cccc(S(=O)(=O)NCBr)c1 | [NH-]C(=O)c1cccc(S(=O)(=O)NCBr)c1 | 79.9 |
| CSc1cc(C(=O)O[Si](C)([CH]C(=O)O)C[Si](C)(C)C)cnn1 | CSc1cc(C(=O)O[Si](C)([CH-]C(=O)O)C[Si](C)(C)C)cnn1 | 68.3 |
| CSc1cc(C(=O)O[Si](C)(CC([O])=O)C[Si](C)(C)C)cnn1 | CSc1cc(C(=O)O[Si](C)(CC(=O)[O-])C[Si](C)(C)C)cnn1 | 88.9 |